Computed bonds broken and formed (gas phase, 298.15 K, bond dissociation enthalpies in kcal/mol, ±0.5 kcal/mol)

NCCC=CC1CC1 + hydrogen fluoride, F → fluorocyclopropane, FC1CC1 + C=CCCN: ΔH 16.0 kcal/mol
  broken: C-C in NCCC=CC1CC1 110.6, F-H in hydrogen fluoride, F 136.3
  formed: C-F in fluorocyclopropane, FC1CC1 119.8, C-H in C=CCCN 111.1

C1=NC1C1CCC1 + hydrogen chloride, Cl → ClC1C=N1 + cyclobutane, C1CCC1: ΔH 9.9 kcal/mol
  broken: C-C in C1=NC1C1CCC1 95.1, Cl-H in hydrogen chloride, Cl 103.0
  formed: C-Cl in ClC1C=N1 88.4, C-H in cyclobutane, C1CCC1 99.8

O=[N+]([O-])COS(=O)(=O)O + hydrogen fluoride, F → O=[N+]([O-])CF + O=S(=O)(O)O: ΔH 6.0 kcal/mol
  broken: C-O in O=[N+]([O-])COS(=O)(=O)O 88.2, F-H in hydrogen fluoride, F 136.3
  formed: C-F in O=[N+]([O-])CF 108.8, O-H in O=S(=O)(O)O 109.7